# Computed conformers (isolated molecules, atoms numbered as in the SMILES, hydrogens last, from a machine-learned potential, ±0.4 kJ/mol)

## NC(=O)n1nncc1F

conformer	shape	relative energy (kJ/mol)
1	H10-N1-C2-O3 -180°; N1-C2-N4-N5 0°	0.00
2	H10-N1-C2-O3 175°; N1-C2-N4-N5 -178°	25.66

## NC(=O)n1nnnc1C(=O)[C@H]1CCC[C@H]2CC[C@@H]21

conformer	shape	relative energy (kJ/mol)
1	H19-N1-C2-O3 -173°; N1-C2-N4-N5 -18°; N7-C8-C9-O10 116°; C8-C9-C11-C12 174°; C9 on C11 equatorial; C16 on C15 equatorial; C17 on C18 equatorial	0.00
2	H19-N1-C2-O3 -180°; N1-C2-N4-N5 1°; N7-C8-C9-O10 -76°; C8-C9-C11-C12 166°; C9 on C11 equatorial; C16 on C15 equatorial; C17 on C18 equatorial	3.27
3	H19-N1-C2-O3 -178°; N1-C2-N4-N5 -2°; N7-C8-C9-O10 -72°; C8-C9-C11-C12 -164°; C9 on C11 equatorial; C16 on C15 equatorial; C17 on C18 equatorial	3.94
4	H19-N1-C2-O3 176°; N1-C2-N4-N5 -165°; N7-C8-C9-O10 159°; C8-C9-C11-C12 166°; C9 on C11 equatorial; C16 on C15 equatorial; C17 on C18 equatorial; hydrogen bond N1-H···O10 1.76 Å	5.08
5	H19-N1-C2-O3 4°; N1-C2-N4-N5 11°; N7-C8-C9-O10 -104°; C8-C9-C11-C12 -80°; C9 on C11 equatorial; C16 on C15 equatorial; C17 on C18 equatorial	5.66

## NC(=O)n1nnnc1C(=O)[C@H]1CCC[C@@H]2CC[C@H]21

conformer	shape	relative energy (kJ/mol)
1	H19-N1-C2-O3 7°; N1-C2-N4-N5 21°; N7-C8-C9-O10 -123°; C8-C9-C11-C12 64°; C9 on C11 axial; C16 on C15 equatorial; C17 on C18 equatorial	0.00
2	H19-N1-C2-O3 5°; N1-C2-N4-N5 -161°; N7-C8-C9-O10 154°; C8-C9-C11-C12 166°; C9 on C11 axial; C16 on C15 equatorial; C17 on C18 equatorial; hydrogen bond N1-H···O10 1.79 Å	2.86
3	H19-N1-C2-O3 -3°; N1-C2-N4-N5 -5°; N7-C8-C9-O10 -67°; C8-C9-C11-C12 -173°; C9 on C11 axial; C16 on C15 equatorial; C17 on C18 equatorial	3.28
4	H19-N1-C2-O3 169°; N1-C2-N4-N5 29°; N7-C8-C9-O10 -138°; C8-C9-C11-C12 148°; C9 on C11 axial; C16 on C15 equatorial; C17 on C18 equatorial	5.27
5	H19-N1-C2-O3 -170°; N1-C2-N4-N5 -25°; N7-C8-C9-O10 136°; C8-C9-C11-C12 168°	8.95

## NC(=O)n1nnnc1C(=O)[C@H]1CCC[C@@H]2CC[C@@H]21

conformer	shape	relative energy (kJ/mol)
1	H19-N1-C2-O3 -6°; N1-C2-N4-N5 -17°; N7-C8-C9-O10 116°; C8-C9-C11-C12 170°	0.00
2	H19-N1-C2-O3 -2°; N1-C2-N4-N5 2°; N7-C8-C9-O10 -79°; C8-C9-C11-C12 180°	0.91
3	H19-N1-C2-O3 7°; N1-C2-N4-N5 20°; N7-C8-C9-O10 -120°; C8-C9-C11-C12 67°	1.57
4	H19-N1-C2-O3 8°; N1-C2-N4-N5 23°; N7-C8-C9-O10 -127°; C8-C9-C11-C12 68°	1.80
5	H19-N1-C2-O3 5°; N1-C2-N4-N5 -160°; N7-C8-C9-O10 153°; C8-C9-C11-C12 152°; hydrogen bond N1-H···O10 1.78 Å	6.56